Computed vibrations (isolated molecules, harmonic)

**CC(=O)/C=C(/O)c1ccc(F)cc1, C10H9FO2**

Harmonic vibrations (cm^-1): 34, 47, 75, 116, 156, 168, 191, 258, 291, 359, 406, 418, 444, 457, 502, 559, 586, 626, 639, 669, 708, 747, 830, 844, 856, 860, 951, 964, 968, 980, 1034, 1042, 1114, 1125, 1178, 1191, 1253, 1271, 1294, 1324, 1330, 1390, 1435, 1442, 1475, 1485, 1552, 1635, 1657, 1678, 1750, 3042, 3112, 3166, 3182, 3184, 3215, 3220, 3229, 3813
Zero-point energy: 105.1 kcal/mol
Entropy at 298.15 K (vibrations below 60 cm^-1 counted as 60): 456.4 J/(mol K)
Rotational constants (GHz): 1.534, 0.462, 0.383

**CC(=O)/C=C(/O)c1ccc(N)cc1, C10H11NO2**

Harmonic vibrations (cm^-1): 36, 49, 77, 112, 153, 169, 192, 251, 292, 308, 356, 383, 414, 450, 461, 505, 551, 587, 596, 633, 642, 671, 718, 752, 828, 841, 852, 853, 952, 962, 967, 977, 1032, 1041, 1090, 1125, 1148, 1193, 1202, 1252, 1296, 1316, 1336, 1359, 1388, 1440, 1466, 1475, 1485, 1559, 1624, 1656, 1669, 1674, 1746, 3041, 3111, 3164, 3170, 3179, 3181, 3186, 3220, 3574, 3679, 3810
Zero-point energy: 120.8 kcal/mol
Entropy at 298.15 K (vibrations below 60 cm^-1 counted as 60): 464.6 J/(mol K)
Rotational constants (GHz): 1.538, 0.472, 0.388

**CC(=O)/C=C(\O)c1ccc(N)cc1, C10H11NO2**

Harmonic vibrations (cm^-1): 13, 31, 69, 119, 132, 160, 270, 279, 310, 318, 383, 402, 412, 474, 498, 547, 576, 596, 642, 650, 695, 742, 784, 818, 827, 853, 863, 954, 963, 981, 986, 1006, 1031, 1048, 1089, 1104, 1151, 1204, 1224, 1317, 1321, 1328, 1361, 1389, 1396, 1452, 1476, 1485, 1494, 1559, 1626, 1651, 1655, 1674, 1680, 3048, 3058, 3124, 3161, 3177, 3178, 3205, 3221, 3241, 3576, 3683
Zero-point energy: 121.1 kcal/mol
Entropy at 298.15 K (vibrations below 60 cm^-1 counted as 60): 458.3 J/(mol K)
Rotational constants (GHz): 2.581, 0.353, 0.311